Conformers (computed, gas phase, atoms numbered as in the SMILES, hydrogens last, from a machine-learned potential, ±0.1 kcal/mol)

**C=C(/C=C\COC)NC(C)=O**

conformer: shape, energy above the lowest (kcal/mol)
1: C1-C2-C3-C4 -156°; C3-C4-C5-O6 -80°; C4-C5-O6-C7 -178°; C1-C2-N8-C9 8°; C2-N8-C9-C10 -180°; hydrogen bond N8-H···O6 1.94 Å, 0.00
2: C1-C2-C3-C4 -44°; C3-C4-C5-O6 -146°; C4-C5-O6-C7 -179°; C1-C2-N8-C9 -7°; C2-N8-C9-C10 -176°, 2.98
3: C1-C2-C3-C4 -46°; C3-C4-C5-O6 -125°; C4-C5-O6-C7 71°; C1-C2-N8-C9 148°; C2-N8-C9-C10 -176°, 4.01
4: C1-C2-C3-C4 39°; C3-C4-C5-O6 -95°; C4-C5-O6-C7 -178°; C1-C2-N8-C9 -151°; C2-N8-C9-C10 175°, 4.31
5: C1-C2-C3-C4 -62°; C3-C4-C5-O6 128°; C4-C5-O6-C7 -73°; C1-C2-N8-C9 -6°; C2-N8-C9-C10 -176°, 4.34

**Nc1ccc(/C=C/CS)cc1**

1: H12-N1-C2-C3 -156°; C4-C5-C6-C7 171°; C6-C7-C8-S9 -117°; C7-C8-S9-H20 56°, 0.00
2: H12-N1-C2-C3 157°; C4-C5-C6-C7 -179°; C6-C7-C8-S9 -113°; C7-C8-S9-H20 -163°, 1.15
3: H12-N1-C2-C3 -157°; C4-C5-C6-C7 -1°; C6-C7-C8-S9 -115°; C7-C8-S9-H20 -67°, 1.19

**CC(C)ON[C@]1(C)CCCC[C@@H](F)C1**

1: C1-C2-O4-N5 168°; C2-O4-N5-C6 -127°; O4-N5-C6-C7 64°, 0.00
2: C1-C2-O4-N5 68°; C2-O4-N5-C6 -150°; O4-N5-C6-C7 -58°, 0.48
3: C1-C2-O4-N5 68°; C2-O4-N5-C6 -145°; O4-N5-C6-C7 -174°, 0.49
4: C1-C2-O4-N5 70°; C2-O4-N5-C6 132°; O4-N5-C6-C7 53°, 1.09
5: C1-C2-O4-N5 -168°; C2-O4-N5-C6 -147°; O4-N5-C6-C7 -171°, 1.58

**C=CN[C@H](N)C=C**

1: C1-C2-N3-C4 -16°; C2-N3-C4-N5 -63°; N3-C4-N5-H13 54°; N3-C4-C6-C7 137°, 0.00
2: C1-C2-N3-C4 12°; C2-N3-C4-N5 -170°; N3-C4-N5-H13 65°; N3-C4-C6-C7 -120°, 0.73
3: C1-C2-N3-C4 143°; C2-N3-C4-N5 -67°; N3-C4-N5-H13 52°; N3-C4-C6-C7 -11°, 0.82
4: C1-C2-N3-C4 -148°; C2-N3-C4-N5 -172°; N3-C4-N5-H13 62°; N3-C4-C6-C7 -116°, 1.16
5: C1-C2-N3-C4 -14°; C2-N3-C4-N5 -162°; N3-C4-N5-H13 172°; N3-C4-C6-C7 -135°, 1.26

**NCc1cccc(C(=O)O)c1**

1: H12-N1-C2-C3 -68°; N1-C2-C3-C4 -42°; C6-C7-C8-O9 179°; C7-C8-O10-H19 -180°, 0.00
2: H12-N1-C2-C3 -67°; N1-C2-C3-C4 -41°; C6-C7-C8-O9 0°; C7-C8-O10-H19 180°, 0.11
3: H12-N1-C2-C3 -58°; N1-C2-C3-C4 90°; C6-C7-C8-O9 -179°; C7-C8-O10-H19 -180°, 0.33
4: H12-N1-C2-C3 67°; N1-C2-C3-C4 -142°; C6-C7-C8-O9 1°; C7-C8-O10-H19 180°, 0.34
5: H12-N1-C2-C3 58°; N1-C2-C3-C4 -89°; C6-C7-C8-O9 0°; C7-C8-O10-H19 -180°, 0.39

**CC#CCC(=O)/C=C/C(C)(C)C**

1: C3-C4-C5-O6 116°; C4-C5-C7-C8 -3°; C7-C8-C9-C10 122°, 0.00
2: C3-C4-C5-O6 114°; C4-C5-C7-C8 -3°; C7-C8-C9-C10 -1°, 0.04
3: C3-C4-C5-O6 -131°; C4-C5-C7-C8 179°; C7-C8-C9-C10 1°, 0.12
4: C3-C4-C5-O6 2°; C4-C5-C7-C8 180°; C7-C8-C9-C10 -121°, 1.18
5: C3-C4-C5-O6 0°; C4-C5-C7-C8 0°; C7-C8-C9-C10 -121°, 1.20